Reaction enthalpies from bond strengths, calculated (isolated molecules, 298.15 K, bond dissociation enthalpies in kcal/mol, machine-learned potential, ±0.5 kcal/mol)

O=[N+]([O-])c1ccc(BCB(O)O)cc1 + hydrogen chloride (Cl) -> O=[N+]([O-])c1ccc(Cl)cc1 + BCB(O)O; broken C-B in O=[N+]([O-])c1ccc(BCB(O)O)cc1 119.1, Cl-H in hydrogen chloride (Cl) 103.0; formed C-Cl in O=[N+]([O-])c1ccc(Cl)cc1 96.7, B-H in BCB(O)O 104.0; ΔH 222.1 - 200.7 = 21.4 kcal/mol

COCCC(=O)C=CBr + hydrogen ([H][H]) -> methane (C) + O=C(C=CBr)CCO; broken C-O in COCCC(=O)C=CBr 84.2, H-H in hydrogen ([H][H]) 104.1; formed C-H in methane (C) 104.7, O-H in O=C(C=CBr)CCO 107.7; ΔH 188.3 - 212.4 = -24.1 kcal/mol

NC(=O)c1conn1 + water (O) -> O=C(O)c1conn1 + ammonia (N); broken C-N in NC(=O)c1conn1 103.3, O-H in water (O) 118.6; formed C-O in O=C(O)c1conn1 109.7, N-H in ammonia (N) 107.2; ΔH 221.9 - 216.9 = 5.0 kcal/mol

NCC=CC(=O)Cc1ccccc1 + bromine (BrBr) -> NCC=CBr + O=C(Br)Cc1ccccc1; broken C-C in NCC=CC(=O)Cc1ccccc1 97.5, Br-Br in bromine (BrBr) 46.0; formed C-Br in NCC=CBr 80.5, C-Br in O=C(Br)Cc1ccccc1 69.5; ΔH 143.5 - 150.0 = -6.5 kcal/mol